# Calculated electron affinities of radicals (isolated molecules, 298.15 K, ±0.5 kcal/mol)

radical,anion,electron affinity (kcal/mol)
[O]S(=O)(=O)OCCBr,O=S(=O)([O-])OCCBr,117.1